## Computed bond lengths and angles (isolated molecules, atoms numbered as in the SMILES, hydrogens last)

### CC(C)(C)/C=C\[C@H]1C[C@@H]1Cc1ccccc1

| bond | length (Å) |
| --- | --- |
| C1-C2 | 1.530 |
| C2-C3 | 1.532 |
| C2-C4 | 1.532 |
| C2-C5 | 1.517 |
| C5=C6 | 1.339 |
| C6-C7 | 1.474 |
| C7-C8 | 1.514 |
| C8-C9 | 1.496 |
| C9-C10 | 1.512 |
| C10-C11 | 1.508 |
| C11:C12 | 1.396 |
| C12:C13 | 1.389 |
| C13:C14 | 1.392 |
| C14:C15 | 1.389 |
| C15:C16 | 1.392 |
| C9-C7 | 1.510 |
| C16:C11 | 1.393 |
| C1-H17 | 1.091 |
| C1-H18 | 1.091 |
| C1-H19 | 1.091 |
| C3-H20 | 1.088 |
| C3-H21 | 1.090 |
| C3-H22 | 1.092 |
| C4-H23 | 1.092 |
| C4-H24 | 1.090 |
| C4-H25 | 1.088 |
| C5-H26 | 1.085 |
| C6-H27 | 1.087 |
| C7-H28 | 1.080 |
| C8-H29 | 1.080 |
| C8-H30 | 1.081 |
| C9-H31 | 1.083 |
| C10-H32 | 1.092 |
| C10-H33 | 1.093 |
| C12-H34 | 1.083 |
| C13-H35 | 1.081 |
| C14-H36 | 1.081 |
| C15-H37 | 1.081 |
| C16-H38 | 1.083 |

| angle | value (degrees) |
| --- | --- |
| C1-C2-C3 | 108.1 |
| C1-C2-C4 | 108.3 |
| C1-C2-C5 | 108.1 |
| C3-C2-C4 | 110.2 |
| C3-C2-C5 | 111.1 |
| C4-C2-C5 | 111.0 |
| C2-C5-C6 | 129.0 |
| C5-C6-C7 | 129.0 |
| C6-C7-C8 | 118.3 |
| C6-C7-C9 | 118.4 |
| C8-C7-C9 | 59.3 |
| C7-C8-C9 | 60.2 |
| C8-C9-C10 | 120.0 |
| C8-C9-C7 | 60.5 |

### C=C[C@H]1[C@H](Br)[C@]1(F)SCOC

| bond | length (Å) |
| --- | --- |
| C1=C2 | 1.333 |
| C2-C3 | 1.474 |
| C3-C4 | 1.512 |
| C4-Br5 | 1.901 |
| C4-C6 | 1.488 |
| C6-F7 | 1.375 |
| C6-S8 | 1.757 |
| S8-C9 | 1.823 |
| C9-O10 | 1.394 |
| O10-C11 | 1.416 |
| C6-C3 | 1.514 |
| C1-H12 | 1.082 |
| C1-H13 | 1.080 |
| C2-H14 | 1.083 |
| C3-H15 | 1.081 |
| C4-H16 | 1.080 |
| C9-H17 | 1.094 |
| C9-H18 | 1.086 |
| C11-H19 | 1.085 |
| C11-H20 | 1.092 |
| C11-H21 | 1.094 |

| angle | value (degrees) |
| --- | --- |
| C1-C2-C3 | 122.9 |
| C2-C3-C4 | 119.5 |
| C2-C3-C6 | 120.3 |
| C4-C3-C6 | 58.9 |
| C3-C4-Br5 | 121.3 |
| C3-C4-C6 | 60.6 |
| Br5-C4-C6 | 122.8 |
| C4-C6-F7 | 113.4 |
| C4-C6-S8 | 122.3 |
| C4-C6-C3 | 60.5 |
| F7-C6-S8 | 113.8 |
| F7-C6-C3 | 114.9 |
| S8-C6-C3 | 121.8 |
| C6-S8-C9 | 98.3 |

### C=C[C@H]1[C@@H](Br)[C@@]1(F)SCOC

| bond | length (Å) |
| --- | --- |
| C1=C2 | 1.332 |
| C2-C3 | 1.472 |
| C3-C4 | 1.522 |
| C4-Br5 | 1.902 |
| C4-C6 | 1.486 |
| C6-F7 | 1.375 |
| C6-S8 | 1.763 |
| S8-C9 | 1.825 |
| C9-O10 | 1.390 |
| O10-C11 | 1.414 |
| C6-C3 | 1.512 |
| C1-H12 | 1.080 |
| C1-H13 | 1.082 |
| C2-H14 | 1.082 |
| C3-H15 | 1.083 |
| C4-H16 | 1.079 |
| C9-H17 | 1.094 |
| C9-H18 | 1.086 |
| C11-H19 | 1.085 |
| C11-H20 | 1.092 |
| C11-H21 | 1.094 |

| angle | value (degrees) |
| --- | --- |
| C1-C2-C3 | 122.9 |
| C2-C3-C4 | 121.5 |
| C2-C3-C6 | 122.0 |
| C4-C3-C6 | 58.7 |
| C3-C4-Br5 | 122.0 |
| C3-C4-C6 | 60.3 |
| Br5-C4-C6 | 122.2 |
| C4-C6-F7 | 113.4 |
| C4-C6-S8 | 121.5 |
| C4-C6-C3 | 61.0 |
| F7-C6-S8 | 113.2 |
| F7-C6-C3 | 114.0 |
| S8-C6-C3 | 124.1 |
| C6-S8-C9 | 97.6 |